# Electron affinities of radicals, computed (gas phase, 298.15 K, ±0.02 eV)

radical	anion	electron affinity (eV)
[NH]NC1(F)CCNC1C=NO	[NH-]NC1(F)CCNC1C=NO	0.943
CC(=O)OCOC(=O)[C](N)S	CC(=O)OCOC(=O)[C-](N)S	1.653
NNC1(F)CCNC1C=N[O]	NNC1(F)CCNC1C=N[O-]	2.047
[O]CCC=NCC(F)(F)F	[O-]CCC=NCC(F)(F)F	2.453
[CH2]C(=O)OCOC(=O)C(N)S	[CH2-]C(=O)OCOC(=O)C(N)S	2.499
CC(=O)OCOC(=O)C(N)[S]	CC(=O)OCOC(=O)C(N)[S-]	2.730
C=CCNS(=O)(=O)c1cccc(C[O])c1	C=CCNS(=O)(=O)c1cccc(C[O-])c1	2.752
C=CC[N]S(=O)(=O)c1cccc(CO)c1	C=CC[N-]S(=O)(=O)c1cccc(CO)c1	3.312